## Isomers, computed (gas phase, 298.15 K)

### C11H19FN4O (±3 kJ/mol)

| isomer | relative enthalpy (kJ/mol) |
| --- | --- |
| CN(C)[C@]1(COc2ncc(F)[nH]2)CCCNC1 | 0.0 |
| C[C@H](N(C)C)N(C)Cn1ncc(F)c1CC=O | 51.8 |

### C12H18N2 (±1 kJ/mol)

| isomer | relative enthalpy (kJ/mol) |
| --- | --- |
| Nc1ccc([C@@H]2CC[C@@H](N)CC2)cc1 | 0.0 |
| Nc1ccc([C@@H]2CC[C@H](N)CC2)cc1 | 3.2 |

### C4H9NO2S2 (±1.7 kJ/mol)

| isomer | relative enthalpy (kJ/mol) |
| --- | --- |
| C/N=C(\S)CS(C)(=O)=O | 0.0 |
| CS(=O)(=O)C/C=N/CS | 25.3 |
| CS[C@H]1C[N@]1S(C)(=O)=O | 70.5 |
| CCCSSC[N+](=O)[O-] | 184.9 |

### C12H16ClN3 (±1.1 kJ/mol)

| isomer | relative enthalpy (kJ/mol) |
| --- | --- |
| Clc1nnc(/C=C/[C@H]2CC[C@@H]3CCC[C@@H]32)[nH]1 | 0.0 |
| Clc1nnc(/C=C/[C@H]2CC[C@H]3CCC[C@H]32)[nH]1 | 5.4 |
| Clc1nnc(/C=C\[C@H]2CC[C@H]3CCC[C@H]32)[nH]1 | 9.1 |
| Clc1nnc(/C=C/[C@H]2CC[C@H]3CCC[C@@H]32)[nH]1 | 36.9 |

### C8H10N2O2 (±2 kJ/mol)

| isomer | relative enthalpy (kJ/mol) |
| --- | --- |
| C=CC/C=N/OC(=O)CCC#N | 0.0 |
| N#CCCC(=O)O/N=C/C1CC1 | 17.1 |
| NCCc1ccc([N+](=O)[O-])cc1 | 31.8 |
| O=[N+]([O-])CCCc1ccncc1 | 33.8 |
| O=[N+]([O-])NCCc1ccccc1 | 71.1 |

### C11H18OSi (±2 kJ/mol)

| isomer | relative enthalpy (kJ/mol) |
| --- | --- |
| C[Si](C)(C)Cc1cccc(CO)c1 | 0.0 |
| C[Si](C)(C)c1ccc(CCO)cc1 | 4.6 |
| CC(C)[SiH2]OCCc1ccccc1 | 8.2 |
| CCOc1ccccc1[Si](C)(C)C | 17.1 |
| CO[C@H](c1ccccc1)[Si](C)(C)C | 54.4 |
| C=C(C#CC)CO/C=C/[Si](C)(C)C | 285.9 |

### C11H19NO (±1 kJ/mol)

| isomer | relative enthalpy (kJ/mol) |
| --- | --- |
| C=C/C=C/[C@]1(CC)CCNCOC1 | 0.0 |
| C=C/C=C\[C@]1(CC)CCNCOC1 | 16.2 |

### CH7BO2Si (±1 kJ/mol)

| isomer | relative enthalpy (kJ/mol) |
| --- | --- |
| OB(O)C[SiH3] | 0.0 |
| C[SiH2]B(O)O | 39.2 |